Calculated vibrations (gas phase, harmonic)

C#Cc1ncc2nnc(/C(=C\C#N)SC)nc2c1NC(F)F, C13H8F2N6S

Vibrational wavenumbers, cm⁻¹: 20, 36, 39, 57, 66, 75, 90, 107, 118, 124, 155, 165, 182, 208, 228, 259, 292, 304, 334, 373, 399, 404, 427, 439, 479, 487, 500, 539, 566, 571, 593, 612, 645, 650, 672, 684, 687, 727, 733, 755, 778, 790, 837, 848, 937, 940, 962, 979, 991, 1014, 1045, 1070, 1098, 1142, 1167, 1191, 1238, 1257, 1317, 1350, 1354, 1370, 1380, 1396, 1428, 1444, 1474, 1496, 1496, 1533, 1545, 1605, 1616, 1628, 2166, 2264, 3057, 3153, 3163, 3190, 3195, 3214, 3456, 3520
Zero-point energy: 124.2 kcal/mol
Entropy at 298.15 K (vibrations below 60 cm^-1 counted as 60): 619.2 J/(mol K)
Rotational constants (GHz): 0.400, 0.197, 0.148

C#Cc1nccc([C@@](N)(OCC)S(=O)(=O)COC(F)(F)F)n1, C11H12F3N3O4S

Vibrational wavenumbers, cm⁻¹: 10, 23, 33, 42, 44, 74, 96, 102, 109, 116, 144, 151, 204, 223, 225, 250, 263, 281, 284, 316, 326, 332, 346, 355, 426, 440, 460, 464, 475, 522, 534, 540, 584, 621, 624, 642, 659, 665, 673, 681, 736, 796, 817, 819, 826, 858, 866, 887, 903, 947, 960, 1008, 1012, 1042, 1096, 1109, 1116, 1146, 1175, 1188, 1197, 1204, 1213, 1243, 1273, 1281, 1300, 1307, 1308, 1359, 1367, 1390, 1399, 1408, 1433, 1468, 1474, 1494, 1508, 1535, 1607, 1613, 1643, 2182, 3039, 3050, 3078, 3107, 3133, 3137, 3170, 3186, 3239, 3463, 3497, 3595
Zero-point energy: 150.9 kcal/mol
Entropy at 298.15 K (vibrations below 60 cm^-1 counted as 60): 641.4 J/(mol K)
Rotational constants (GHz): 0.362, 0.193, 0.179

C#Cc1nccc(/C=N/O)n1, C7H5N3O

Vibrational wavenumbers, cm⁻¹: 70, 107, 129, 156, 181, 284, 342, 370, 420, 444, 472, 517, 559, 659, 667, 676, 684, 803, 812, 868, 952, 965, 1002, 1012, 1024, 1111, 1214, 1263, 1285, 1319, 1382, 1440, 1484, 1596, 1617, 1677, 2181, 3160, 3186, 3231, 3464, 3835
Zero-point energy: 69.5 kcal/mol
Entropy at 298.15 K (vibrations below 60 cm^-1 counted as 60): 404.5 J/(mol K)
Rotational constants (GHz): 2.782, 0.593, 0.489